Distorted molecules: calculated positions (Å) and forces (kJ/mol/Å, ±0.9); atoms in the order of the SMILES, hydrogens last

CC(=O)/C=C\[C@H](O)C#N:

Energy above the relaxed shape: 332.8 kJ/mol

atom x y z Fx Fy Fz
C1 1.587 1.809 0.836 -582.5 329.5 -526.7
C2 0.626 0.766 0.727 67.5 -936.1 81.7
O3 0.980 -0.531 1.127 -90.2 592.0 -103.3
C4 -0.658 0.793 0.031 210.5 389.1 252.2
C5 -1.473 -0.094 -0.369 9.9 -534.3 -283.5
C6 -1.040 -1.559 -0.654 -202.7 60.6 285.5
O7 -0.979 -2.213 0.604 327.7 110.8 203.2
C8 0.133 -1.687 -1.460 692.1 -149.8 -555.2
N9 1.114 -1.881 -2.218 -605.1 132.1 474.1
H10 1.091 2.658 1.246 -9.7 75.1 100.2
H11 2.452 1.597 1.189 524.5 -138.3 205.9
H12 1.533 2.225 -0.292 98.7 -89.8 198.0
H13 -1.132 1.713 0.050 -43.1 221.1 7.7
H14 -2.407 0.087 -0.814 -107.7 80.8 1.0
H15 -1.916 -2.031 -1.079 18.9 -19.2 -80.7
H16 -0.082 -1.709 1.186 -309.2 -123.8 -260.0

CC(C)[C@H]1CCN=N1:

Energy above the relaxed shape: 94.2 kJ/mol

atom x y z Fx Fy Fz
C1 -0.152 0.900 1.809 -23.4 -75.8 53.3
C2 -0.389 0.938 0.304 -11.2 -95.7 166.9
C3 0.064 2.277 -0.056 -103.5 -1.9 -717.6
C4 0.349 -0.208 -0.375 11.0 17.9 -11.0
C5 -0.017 -1.615 0.088 -2.5 4.7 0.5
C6 0.075 -2.397 -1.214 -0.3 4.2 -0.1
N7 -0.085 -1.372 -2.281 1.1 1.1 2.3
N8 0.067 -0.224 -1.840 -1.0 0.9 -2.8
H9 -0.515 -0.024 2.257 1.7 -4.4 15.9
H10 -0.659 1.733 2.297 0.4 -4.5 -4.1
H11 0.914 0.985 2.028 -1.8 0.2 -3.3
H12 -1.457 0.790 0.113 5.4 19.2 -6.8
H13 1.091 2.463 -0.080 152.9 19.7 78.2
H14 -0.533 3.090 0.195 -79.0 116.6 118.7
H15 -0.130 2.322 -1.347 51.8 2.0 308.1
H16 1.428 -0.029 -0.291 -0.3 -0.5 -0.6
H17 -1.038 -1.626 0.473 0.1 -1.2 0.2
H18 0.648 -1.994 0.858 -0.4 0.5 1.4
H19 -0.683 -3.162 -1.352 -2.1 -2.0 0.5
H20 1.052 -2.855 -1.371 1.5 -1.0 0.2